## Tautomeric equilibria (calculated, gas phase, 298.15 K, ±0.02 eV)

tautomer A,tautomer B,ΔH (A to B) (eV),ΔG (A to B) (eV)
C#CCC(O)=CCC(=O)O,C#CCC(=O)CCC(=O)O,-0.398,-0.428
C#CCC(=O)CC=C(O)O,C#CCC(=O)CCC(=O)O,-1.006,-1.032
C#CCC(O)=CC=C(O)O,C#CCC(=O)CCC(=O)O,-1.321,-1.353
C#CC=C(O)CC=C(O)O,C#CCC(=O)CCC(=O)O,-1.204,-1.237